# Enthalpies of isomers of C5H7ClO4S, computed (gas phase, 298.15 K, ±0.9 kJ/mol)

isomer: enthalpy above the lowest of these (kJ/mol)
CS(=O)(=O)[C@@H]1C[C@@H](Cl)OC1=O: 0
CS(=O)(=O)[C@@H]1C[C@H](Cl)OC1=O: 11